Computed deprotonation enthalpies (isolated molecules, 298.15 K, ±0.5 kcal/mol)

**CC(N)CCC(=O)O**

ion formed	atom	deprotonation enthalpy (kcal/mol)
CC(N)CCC(=O)[O-]	O	341.8
CC(N)C[CH-]C(=O)O	C	364.6

**C#CC1(C#N)CCCN1**

ion formed	atom	deprotonation enthalpy (kcal/mol)
[C-]#CC1(C#N)CCCN1	C	364.1
C#CC1(C#N)CCC[N-]1	N	369.0

**NC=CC=C[N+](=O)[O-]**

ion formed	atom	deprotonation enthalpy (kcal/mol)
[NH-]C=CC=C[N+](=O)[O-]	N	333.8

**SC1=CC(Cl)C1**

ion formed	atom	deprotonation enthalpy (kcal/mol)
[S-]C1=CC(Cl)C1	S	331.2

**CS(=O)CN=C=S**

ion formed	atom	deprotonation enthalpy (kcal/mol)
CS(=O)[CH-]N=C=S	C	348.5
[CH2-]S(=O)CN=C=S	C	360.9

**NCN1CCC(F)CC1**

ion formed	atom	deprotonation enthalpy (kcal/mol)
[NH-]CN1CCC(F)CC1	N	386.1

**CC(=O)ON=CC(C)C**

ion formed	atom	deprotonation enthalpy (kcal/mol)
[CH2-]C(=O)ON=CC(C)C	C	368.9

**C=CC(O)C=CC(C)=O**

ion formed	atom	deprotonation enthalpy (kcal/mol)
C=CC(O)C=CC([CH2-])=O	C	350.7
C=CC([O-])C=CC(C)=O	O	358.7

**CC(O)=CC(=O)O**

ion formed	atom	deprotonation enthalpy (kcal/mol)
CC([O-])=CC(=O)O	O	333.7
CC(O)=CC(=O)[O-]	O	336.8